Conformers, calculated (gas phase, atoms numbered as in the SMILES, hydrogens last, from a machine-learned potential, ±0.4 kJ/mol)

CC(C)(C)[C@H](F)C[C@@H]1CO1:

conformer: shape | relative energy (kJ/mol)
- 1: C1-C2-C5-F6 -175°; C2-C5-C7-C8 -173°; C5-C7-C8-C9 144° | 0.00
- 2: C1-C2-C5-F6 -54°; C2-C5-C7-C8 -173°; C5-C7-C8-C9 147° | 0.23
- 3: C1-C2-C5-F6 64°; C2-C5-C7-C8 -175°; C5-C7-C8-C9 -93° | 2.87
- 4: C1-C2-C5-F6 55°; C2-C5-C7-C8 64°; C5-C7-C8-C9 -113° | 10.54

CC(C)(C)[C@H](F)CCCO:

- 1: C1-C2-C5-F6 66°; C2-C5-C7-C8 -162°; C5-C7-C8-C9 -56°; C7-C8-C9-O10 -55°; C8-C9-O10-H27 79° | 0.00
- 2: C1-C2-C5-F6 63°; C2-C5-C7-C8 -178°; C5-C7-C8-C9 -180°; C7-C8-C9-O10 -62°; C8-C9-O10-H27 -180° | 1.12
- 3: C1-C2-C5-F6 -57°; C2-C5-C7-C8 -179°; C5-C7-C8-C9 178°; C7-C8-C9-O10 -61°; C8-C9-O10-H27 -67° | 2.45
- 4: C1-C2-C5-F6 -58°; C2-C5-C7-C8 -177°; C5-C7-C8-C9 -178°; C7-C8-C9-O10 -178°; C8-C9-O10-H27 -59° | 4.20
- 5: C1-C2-C5-F6 -176°; C2-C5-C7-C8 -176°; C5-C7-C8-C9 -179°; C7-C8-C9-O10 -179°; C8-C9-O10-H27 179° | 5.11

CC(C)(C)[C@H](F)CCO:

- 1: C1-C2-C5-F6 -58°; C2-C5-C7-C8 179°; C5-C7-C8-O9 -76°; C7-C8-O9-H24 52° | 0.00
- 2: C1-C2-C5-F6 63°; C2-C5-C7-C8 -176°; C5-C7-C8-O9 66°; C7-C8-O9-H24 -173° | 1.32
- 3: C1-C2-C5-F6 63°; C2-C5-C7-C8 177°; C5-C7-C8-O9 60°; C7-C8-O9-H24 -83° | 2.93
- 4: C1-C2-C5-F6 -176°; C2-C5-C7-C8 -179°; C5-C7-C8-O9 176°; C7-C8-O9-H24 174° | 4.76
- 5: C1-C2-C5-F6 -176°; C2-C5-C7-C8 -177°; C5-C7-C8-O9 176°; C7-C8-O9-H24 69° | 5.62

CC(C)(C)[C@H](F)CCl:

- 1: C1-C2-C5-F6 -57°; C2-C5-C7-Cl8 -172° | 0.00
- 2: C1-C2-C5-F6 -180°; C2-C5-C7-Cl8 -89° | 3.85
- 3: C1-C2-C5-F6 174°; C2-C5-C7-Cl8 63° | 8.14

CC(C)(C)[C@H](F)Cc1ccc(N)cc1:

- 1: C1-C2-C5-F6 -174°; C2-C5-C7-C8 -172°; C5-C7-C8-C9 92°; C10-C11-N12-H29 -156° | 0.00
- 2: C1-C2-C5-F6 67°; C2-C5-C7-C8 -170°; C5-C7-C8-C9 -79°; C10-C11-N12-H29 -155° | 0.38
- 3: C1-C2-C5-F6 -55°; C2-C5-C7-C8 -77°; C5-C7-C8-C9 -60°; C10-C11-N12-H29 -156° | 4.33
- 4: C1-C2-C5-F6 -65°; C2-C5-C7-C8 58°; C5-C7-C8-C9 -115°; C10-C11-N12-H29 156° | 4.50

CC(C)(C)C[C@H](F)Oc1ccccc1:

- 1: C1-C2-C5-C6 -64°; C2-C5-C6-F7 -166°; C5-C6-O8-C9 -162°; C6-O8-C9-C10 159° | 0.00
- 2: C1-C2-C5-C6 172°; C2-C5-C6-F7 -168°; C5-C6-O8-C9 -163°; C6-O8-C9-C10 -19° | 0.10
- 3: C1-C2-C5-C6 -59°; C2-C5-C6-F7 -71°; C5-C6-O8-C9 -165°; C6-O8-C9-C10 -16° | 1.96
- 4: C1-C2-C5-C6 -172°; C2-C5-C6-F7 67°; C5-C6-O8-C9 -161°; C6-O8-C9-C10 160° | 7.25